## Computed bond lengths and angles (gas phase, atoms numbered as in the SMILES, hydrogens last)

### N#Cc1cccc(OCC(=O)O)c1

bond	length (Å)
N1#C2	1.158
C2-C3	1.435
C3:C4	1.391
C4:C5	1.392
C5:C6	1.384
C6:C7	1.396
C7-O8	1.362
O8-C9	1.400
C9-C10	1.515
C10=O11	1.197
C10-O12	1.346
C7:C13	1.388
C13:C3	1.400

angle	value (degrees)
N1-C2-C3	179.6
C2-C3-C4	119.8
C2-C3-C13	118.8
C4-C3-C13	121.4
C3-C4-C5	118.8
C4-C5-C6	120.6
C5-C6-C7	120.2
C6-C7-O8	115.3
C6-C7-C13	120.2
O8-C7-C13	124.5
C7-O8-C9	117.9
O8-C9-C10	112.4
C9-C10-O11	125.8
C9-C10-O12	109.9

### N#Cc1cccc(OCC(F)(F)F)c1

bond	length (Å)
N1#C2	1.158
C2-C3	1.435
C3:C4	1.390
C4:C5	1.392
C5:C6	1.384
C6:C7	1.396
C7-O8	1.361
O8-C9	1.403
C9-C10	1.510
C10-F11	1.337
C10-F12	1.330
C10-F13	1.331
C7:C14	1.387
C14:C3	1.401

angle	value (degrees)
N1-C2-C3	179.6
C2-C3-C4	119.9
C2-C3-C14	118.7
C4-C3-C14	121.3
C3-C4-C5	118.9
C4-C5-C6	120.7
C5-C6-C7	119.9
C6-C7-O8	115.5
C6-C7-C14	120.5
O8-C7-C14	124.0
C7-O8-C9	117.0
O8-C9-C10	107.1
C9-C10-F11	108.9
C9-C10-F12	111.9

### N#Cc1cccc(OCS)c1

bond	length (Å)
N1#C2	1.158
C2-C3	1.435
C3:C4	1.391
C4:C5	1.391
C5:C6	1.384
C6:C7	1.396
C7-O8	1.362
O8-C9	1.409
C9-S10	1.809
C7:C11	1.389
C11:C3	1.399

angle	value (degrees)
N1-C2-C3	179.8
C2-C3-C4	119.7
C2-C3-C11	118.8
C4-C3-C11	121.5
C3-C4-C5	118.8
C4-C5-C6	120.6
C5-C6-C7	120.2
C6-C7-O8	115.2
C6-C7-C11	120.2
O8-C7-C11	124.7
C7-O8-C9	118.5
O8-C9-S10	114.8
C7-C11-C3	118.8